Relaxed molecules: calculated positions (Å); atoms in the order of the SMILES, hydrogens last

28
C11H14O3
C -1.228 2.498 -2.443
O -0.314 2.500 -1.358
C -0.056 1.239 -0.852
C 1.066 1.353 0.158
C 1.427 0.017 0.744
C 2.287 -0.843 0.062
C 2.590 -2.100 0.573
C 2.034 -2.514 1.779
C 1.177 -1.663 2.468
C 0.874 -0.408 1.951
O -1.209 0.743 -0.145
C -1.918 -0.256 -0.716
C -2.984 -0.735 0.221
O -1.708 -0.694 -1.816
H -1.275 3.518 -2.808
H -0.887 1.833 -3.239
H -2.222 2.183 -2.121
H 0.169 0.528 -1.649
H 0.744 2.048 0.933
H 1.922 1.793 -0.355
H 2.725 -0.524 -0.876
H 3.260 -2.754 0.032
H 2.271 -3.490 2.179
H 0.746 -1.976 3.410
H 0.203 0.250 2.487
H -3.575 0.106 0.574
H -3.613 -1.459 -0.284
H -2.509 -1.193 1.088

Bonds of each atom but hydrogen, with their lengths:
C1: O2 1.419, H15 1.084, H16 1.092, H17 1.091
O2: C1 1.419, C3 1.383
C3: O2 1.383, C4 1.514, O11 1.441, H18 1.091
C4: C3 1.514, C5 1.503, H19 1.090, H20 1.091
C5: C4 1.503, C6 1.394, C10 1.394
C6: C5 1.394, C7 1.390, H21 1.083
C7: C6 1.390, C8 1.391, H22 1.081
C8: C7 1.391, C9 1.390, H23 1.081
C9: C8 1.390, C10 1.391, H24 1.082
C10: C5 1.394, C9 1.391, H25 1.082
O11: C3 1.441, C12 1.352
C12: O11 1.352, C13 1.498, O14 1.202
C13: C12 1.498, H26 1.087, H27 1.084, H28 1.090
O14: C12 1.202

Double bond: C12=O14
Aromatic bonds: C5:C6, C5:C10, C6:C7, C7:C8, C8:C9, C9:C10

C3 [C@@H]: H18, C4, O11 clockwise seen from O2

SMILES: CO[C@@H](Cc1ccccc1)OC(C)=O

16
C6H7NOS
C 0.947 -1.884 -1.450
S 1.676 -1.140 0.018
O 2.747 -0.236 -0.458
C 0.272 -0.098 0.410
C 0.375 1.266 0.183
C -0.718 2.056 0.513
C -1.843 1.448 1.056
N -1.941 0.135 1.293
C -0.887 -0.617 0.977
H 1.706 -2.535 -1.877
H 0.686 -1.090 -2.145
H 0.070 -2.462 -1.163
H 1.289 1.667 -0.232
H -0.701 3.125 0.360
H -2.709 2.040 1.323
H -0.972 -1.676 1.191

Bonds of each atom but hydrogen, with their lengths:
C1: S2 1.800, H10 1.087, H11 1.087, H12 1.089
S2: C1 1.800, O3 1.480, C4 1.792
O3: S2 1.480
C4: S2 1.792, C5 1.387, C9 1.391
C5: C4 1.387, C6 1.388, H13 1.081
C6: C5 1.388, C7 1.389, H14 1.080
C7: C6 1.389, N8 1.338, H15 1.082
N8: C7 1.338, C9 1.333
C9: C4 1.391, N8 1.333, H16 1.084

Double bond: S2=O3
Aromatic bonds: C4:C5, C4:C9, C5:C6, C6:C7, C7:N8, N8:C9

SMILES: C[S@@](=O)c1cccnc1

21
C8H11NO
C 1.242 1.405 2.501
C 0.794 2.330 1.654
C -0.612 2.379 1.138
N -0.615 2.455 -0.323
C -0.575 1.369 -0.992
C -0.513 -0.007 -0.505
C -0.453 -1.038 -1.358
C -0.340 -2.438 -0.926
C 0.372 -3.422 -1.750
O -1.052 -3.397 -1.721
H 0.594 0.621 2.870
H 2.263 1.410 2.853
H 1.460 3.104 1.291
H -1.098 3.286 1.498
H -1.178 1.528 1.525
H -0.571 1.473 -2.077
H -0.483 -0.195 0.560
H -0.479 -0.866 -2.428
H -0.398 -2.617 0.141
H 0.816 -3.102 -2.684
H 0.828 -4.277 -1.268

Bonds of each atom but hydrogen, with their lengths:
C1: C2 1.332, H11 1.082, H12 1.080
C2: C1 1.332, C3 1.498, H13 1.084
C3: C2 1.498, N4 1.463, H14 1.090, H15 1.093
N4: C3 1.463, C5 1.276
C5: N4 1.276, C6 1.461, H16 1.090
C6: C5 1.461, C7 1.339, H17 1.082
C7: C6 1.339, C8 1.469, H18 1.084
C8: C7 1.469, C9 1.468, O10 1.435, H19 1.083
C9: C8 1.468, O10 1.425, H20 1.083, H21 1.082
O10: C8 1.435, C9 1.425

Double bonds: C1=C2, N4=C5, C6=C7

N4=C5 Z: C3 and C6 on the same side
C6=C7 E: C5 and C8 on opposite sides

SMILES: C=CC/N=C\C=C\[C@@H]1CO1